Calculated tautomers (isolated molecules, 298.15 K, ±2 kJ/mol)

tautomer A,tautomer B,ΔH (A to B) (kJ/mol),ΔG (A to B) (kJ/mol),B at equilibrium (%)
Nc1[nH]c(=O)ncc1-c1cccs1,Nc1nc(=O)[nH]cc1-c1cccs1,-28.3,-28.1,>99
N=c1[nH]c(=O)[nH]cc1-c1cccs1,Nc1nc(=O)[nH]cc1-c1cccs1,-5.7,-5.8,91
N=c1nc(O)[nH]cc1-c1cccs1,Nc1nc(=O)[nH]cc1-c1cccs1,-67.2,-67.9,>99
N=c1[nH]c(O)ncc1-c1cccs1,Nc1nc(=O)[nH]cc1-c1cccs1,-50.8,-51.9,>99